Tautomeric equilibria, calculated (isolated molecules, 298.15 K, ±1.9 kJ/mol):

tautomer A: tautomer B; ΔH (A to B) (kJ/mol); ΔG (A to B) (kJ/mol); B at equilibrium (%)
- CC(C)C=CC=C(O)C=CO: CC(C)CC=CC(=O)CC=O; -39.3; -42.5; >99
- CC(C)C=CCC(=O)CC=O: CC(C)CC=CC(=O)CC=O; -8.7; -8.5; 97
- CC(C)C=CCC(O)=CC=O: CC(C)CC=CC(=O)CC=O; 7.2; 3.0; 23
- CC(C)CC=CC(O)=CC=O: CC(C)CC=CC(=O)CC=O; 21.0; 15.8; <1
- CC(C)CC=CC(O)=CCN: CC(C)CC=CC(=O)CCN; -26.0; -28.4; >99
- CC(C)C=CCC(=O)CCN: CC(C)CC=CC(=O)CCN; -9.6; -9.8; 98
- CC(C)C=CC=C(O)CCN: CC(C)CC=CC(=O)CCN; -21.7; -24.0; >99
- CC(C)C=CCC(O)=CCN: CC(C)CC=CC(=O)CCN; -39.6; -41.1; >99
- CC(C)CC=CC(O)=CCO: CC(C)CC=CC(=O)CCO; -39.8; -40.5; >99
- CC(C)C=CCC(O)=CCO: CC(C)CC=CC(=O)CCO; -56.4; -57.5; >99
- CC(C)C=CC=C(O)CCO: CC(C)CC=CC(=O)CCO; -36.8; -37.1; >99
- CC(C)C=CCC(=O)CCO: CC(C)CC=CC(=O)CCO; -9.1; -8.6; 97
- CC(C)C=CCC(=O)CF: CC(C)CC=CC(=O)CF; -7.4; -6.7; 94
- CC(C)C=CCC(O)=CF: CC(C)CC=CC(=O)CF; -46.3; -48.3; >99
- CC(C)C=CC=C(O)CF: CC(C)CC=CC(=O)CF; -26.0; -27.4; >99
- CC(C)CC=CC(O)=CF: CC(C)CC=CC(=O)CF; -47.8; -50.2; >99
- CC(C)C=CCC(O)=CN: CC(C)CC=CC(=O)CN; -36.0; -39.2; >99
- CC(C)CC=CC(O)C=N: CC(C)CC=CC(=O)CN; -40.2; -44.0; >99
- CC(C)C=CCC(=O)CN: CC(C)CC=CC(=O)CN; -8.3; -8.4; 97
- CC(C)CC=CC(O)=CN: CC(C)CC=CC(=O)CN; -20.7; -24.5; >99
- CC(C)C=CCC(=O)CN(C)C: CC(C)CC=CC(=O)CN(C)C; -7.2; -7.2; 95
- CC(C)CC=CC(O)=CN(C)C: CC(C)CC=CC(=O)CN(C)C; -32.4; -32.3; >99
- CC(C)C=CCC(O)=CN(C)C: CC(C)CC=CC(=O)CN(C)C; -33.6; -34.9; >99
- CC(C)C=CC=C(O)CN(C)C: CC(C)CC=CC(=O)CN(C)C; -15.7; -17.6; >99
- CC(C)CC=CC(O)C=O: CC(C)CC=CC(=O)CO; -27.4; -27.6; >99
- CC(C)CC=CC(O)=CO: CC(C)CC=CC(=O)CO; -37.1; -38.0; >99
- CC(C)C=CCC(O)C=O: CC(C)CC=CC(=O)CO; -23.9; -24.5; >99
- CC(C)C=CCC(O)=CO: CC(C)CC=CC(=O)CO; -45.8; -46.3; >99
- CC(C)C=CC=C(O)CS: CC(C)CC=CC(=O)CS; -25.9; -28.2; >99
- CC(C)C=CCC(O)C=S: CC(C)CC=CC(=O)CS; -60.8; -62.1; >99
- CC(C)CC=CC(O)C=S: CC(C)CC=CC(=O)CS; -63.5; -65.1; >99
- CC(C)CC=CC(O)=CS: CC(C)CC=CC(=O)CS; -17.3; -18.9; >99
- CC(C)C=CCC(O)=CS(C)(=O)=O: CC(C)CC=CC(=O)CS(C)(=O)=O; -25.3; -26.1; >99
- CC(C)C=CC=C(O)CS(C)(=O)=O: CC(C)CC=CC(=O)CS(C)(=O)=O; -27.0; -27.5; >99
- CC(C)C=CCC(=O)CS(C)(=O)=O: CC(C)CC=CC(=O)CS(C)(=O)=O; -9.8; -8.4; 97
- CC(C)CC=CC(O)=CS(C)(=O)=O: CC(C)CC=CC(=O)CS(C)(=O)=O; -14.4; -15.5; >99
- C=CC=C(O)CC(C)(C)C: CC=CC(=O)CC(C)(C)C; -41.0; -42.3; >99
- CC=CC(O)=CC(C)(C)C: CC=CC(=O)CC(C)(C)C; -45.6; -45.3; >99
- C=CCC(=O)CC(C)(C)C: CC=CC(=O)CC(C)(C)C; -17.3; -17.9; >99
- C=CCC(O)=CC(C)(C)C: CC=CC(=O)CC(C)(C)C; -66.1; -67.7; >99
- C=C(O)CC(=O)C=CC: CC=CC(=O)CC(C)=O; -45.6; -48.6; >99
- C=CC=C(O)C=C(C)O: CC=CC(=O)CC(C)=O; -56.6; -59.2; >99
- C=CCC(O)=CC(=C)O: CC=CC(=O)CC(C)=O; -84.3; -87.2; >99
- C=C(O)C=C(O)C=CC: CC=CC(=O)CC(C)=O; -59.1; -62.5; >99
- C=CCC(=O)CC(F)(F)F: CC=CC(=O)CC(F)(F)F; -18.5; -19.6; >99
- CC=CC(O)=CC(F)(F)F: CC=CC(=O)CC(F)(F)F; -29.5; -31.4; >99
- C=CC=C(O)CC(F)(F)F: CC=CC(=O)CC(F)(F)F; -35.9; -38.3; >99
- C=CCC(O)=CC(F)(F)F: CC=CC(=O)CC(F)(F)F; -50.5; -52.5; >99